Calculated enthalpies of isomers (isolated molecules, 298.15 K, ±1.3 kJ/mol)

C5H9NO2S

| isomer | ΔH relative to the lowest isomer listed (kJ/mol) |
| --- | --- |
| NC(=O)[C@H]1C[C@@H](S)CO1 | 1 |
| NC(=O)[C@H]1C[C@H](S)CO1 | 0 |

C16H25NO5

| isomer | ΔH relative to the lowest isomer listed (kJ/mol) |
| --- | --- |
| C[C@H]1[C@H](O)[C@@](CO)(C(=O)C=O)N[C@]2(C(C)(C)C)CC[C@@]12C=O | 10 |
| C[C@H]1[C@H](O)[C@](CO)(C(=O)C=O)N[C@@]2(C(C)(C)C)CC[C@]12C=O | 2 |
| C[C@H]1[C@H](O)[C@](CO)(C(=O)C=O)N[C@]2(C(C)(C)C)CC[C@@]12C=O | 1 |
| C[C@H]1[C@H](O)[C@@](CO)(C(=O)C=O)N[C@@]2(C(C)(C)C)CC[C@]12C=O | 0 |

C4H9FO2Si

| isomer | ΔH relative to the lowest isomer listed (kJ/mol) |
| --- | --- |
| COC(=O)[C@H](F)C[SiH3] | 296 |
| CC(=O)C[SiH2]OCF | 170 |
| CC(=O)CCO[SiH2]F | 0 |

C5H7F

| isomer | ΔH relative to the lowest isomer listed (kJ/mol) |
| --- | --- |
| C#C[C@H](C)CF | 117 |
| C=C[C@H]1C[C@@H]1F | 107 |
| C=C/C=C/CF | 61 |
| FC1=CCCC1 | 0 |